**Enthalpies of isomers of C18H31N (computed, isolated molecules, 298.15 K, machine-learned potential, ±0.8 kcal/mol)**

| isomer | ΔH relative to the lowest isomer listed (kcal/mol) |
| --- | --- |
| C1CCC(C[C@@H]2CC[C@@]34CCC[C@@H]3CN[C@H]4C2)CC1 | 0.0 |
| C(=N/[C@@H]1CCC[C@H]2CCCC[C@@H]21)/C1CCCCCC1 | 7.6 |
| C1CC[C@@H]2[C@@H](C1)CCC[C@@H]2NC[C@H]1C[C@H]2CCC[C@H]21 | 16.8 |